# Proton affinities of NC=CC=Cc1ccc(F)cc1 (computed, gas phase, 298.15 K, ±2 kJ/mol)

ion formed: atom; proton affinity (kJ/mol)
[NH3+]C=CC=Cc1ccc(F)cc1: N; 885.4